Computed enthalpies of homolysis (isolated molecules, 298.15 K, some bonds left out, from a machine-learned potential, ±0.5 kcal/mol):

COCOC(=O)CO:

{"bond": "C-O", "radicals_formed": "methyl radical, [CH3] + [O]COC(=O)CO", "enthalpy_of_homolysis_kcal_per_mol": 83.1}
{"bond": "C-O", "radicals_formed": "methoxy radical, C[O] + [CH2]OC(=O)CO", "enthalpy_of_homolysis_kcal_per_mol": 89.4}
{"bond": "C-O", "radicals_formed": "[CH2]OC + [O]C(=O)CO", "enthalpy_of_homolysis_kcal_per_mol": 92.8}
{"bond": "C-O", "radicals_formed": "COC[O] + O=[C]CO", "enthalpy_of_homolysis_kcal_per_mol": 98.2}
{"bond": "C-C", "radicals_formed": "COCO[C]=O + [CH2]O", "enthalpy_of_homolysis_kcal_per_mol": 89.7}
{"bond": "C-O", "radicals_formed": "[CH2]C(=O)OCOC + hydroxyl radical, [OH]", "enthalpy_of_homolysis_kcal_per_mol": 91.3}
{"bond": "C-H", "radicals_formed": "[CH2]OCOC(=O)CO + hydrogen atom, [H]", "enthalpy_of_homolysis_kcal_per_mol": 98.0}
{"bond": "C-H", "radicals_formed": "CO[CH]OC(=O)CO + hydrogen atom, [H]", "enthalpy_of_homolysis_kcal_per_mol": 98.5}
{"bond": "C-H", "radicals_formed": "COCOC(=O)[CH]O + hydrogen atom, [H]", "enthalpy_of_homolysis_kcal_per_mol": 84.6}
{"bond": "O-H", "radicals_formed": "COCOC(=O)C[O] + hydrogen atom, [H]", "enthalpy_of_homolysis_kcal_per_mol": 109.6}

COCOC(=O)COC(C)=O:

{"bond": "C-O", "radicals_formed": "methyl radical, [CH3] + CC(=O)OCC(=O)OC[O]", "enthalpy_of_homolysis_kcal_per_mol": 83.2}
{"bond": "C-O", "radicals_formed": "methoxy radical, C[O] + [CH2]OC(=O)COC(C)=O", "enthalpy_of_homolysis_kcal_per_mol": 89.1}
{"bond": "C-O", "radicals_formed": "[CH2]OC + CC(=O)OCC([O])=O", "enthalpy_of_homolysis_kcal_per_mol": 91.4}
{"bond": "C-O", "radicals_formed": "COC[O] + CC(=O)OC[C]=O", "enthalpy_of_homolysis_kcal_per_mol": 96.6}
{"bond": "C-C", "radicals_formed": "COCO[C]=O + [CH2]OC(C)=O", "enthalpy_of_homolysis_kcal_per_mol": 89.4}
{"bond": "C-O", "radicals_formed": "[CH2]C(=O)OCOC + CC([O])=O", "enthalpy_of_homolysis_kcal_per_mol": 83.1}
{"bond": "C-O", "radicals_formed": "COCOC(=O)C[O] + acetyl radical, C[C]=O", "enthalpy_of_homolysis_kcal_per_mol": 101.4}
{"bond": "C-C", "radicals_formed": "COCOC(=O)CO[C]=O + methyl radical, [CH3]", "enthalpy_of_homolysis_kcal_per_mol": 96.0}
{"bond": "C-H", "radicals_formed": "[CH2]OCOC(=O)COC(C)=O + hydrogen atom, [H]", "enthalpy_of_homolysis_kcal_per_mol": 98.5}
{"bond": "C-H", "radicals_formed": "CO[CH]OC(=O)COC(C)=O + hydrogen atom, [H]", "enthalpy_of_homolysis_kcal_per_mol": 98.3}
{"bond": "C-H", "radicals_formed": "COCOC(=O)[CH]OC(C)=O + hydrogen atom, [H]", "enthalpy_of_homolysis_kcal_per_mol": 93.3}
{"bond": "C-H", "radicals_formed": "[CH2]C(=O)OCC(=O)OCOC + hydrogen atom, [H]", "enthalpy_of_homolysis_kcal_per_mol": 98.7}

COCOC(=O)CS:

{"bond": "C-O", "radicals_formed": "methyl radical, [CH3] + [O]COC(=O)CS", "enthalpy_of_homolysis_kcal_per_mol": 82.4}
{"bond": "C-O", "radicals_formed": "methoxy radical, C[O] + [CH2]OC(=O)CS", "enthalpy_of_homolysis_kcal_per_mol": 88.6}
{"bond": "C-O", "radicals_formed": "[CH2]OC + [O]C(=O)CS", "enthalpy_of_homolysis_kcal_per_mol": 89.2}
{"bond": "C-O", "radicals_formed": "COC[O] + O=[C]CS", "enthalpy_of_homolysis_kcal_per_mol": 95.3}
{"bond": "C-C", "radicals_formed": "COCO[C]=O + [CH2]S", "enthalpy_of_homolysis_kcal_per_mol": 83.6}
{"bond": "C-S", "radicals_formed": "[CH2]C(=O)OCOC + sulfanyl radical, [SH]", "enthalpy_of_homolysis_kcal_per_mol": 69.0}
{"bond": "C-H", "radicals_formed": "[CH2]OCOC(=O)CS + hydrogen atom, [H]", "enthalpy_of_homolysis_kcal_per_mol": 97.1}
{"bond": "C-H", "radicals_formed": "CO[CH]OC(=O)CS + hydrogen atom, [H]", "enthalpy_of_homolysis_kcal_per_mol": 98.1}
{"bond": "C-H", "radicals_formed": "COCOC(=O)[CH]S + hydrogen atom, [H]", "enthalpy_of_homolysis_kcal_per_mol": 83.8}
{"bond": "S-H", "radicals_formed": "COCOC(=O)C[S] + hydrogen atom, [H]", "enthalpy_of_homolysis_kcal_per_mol": 86.9}

COCOC(=O)CS(C)(=O)=O:

{"bond": "C-O", "radicals_formed": "methyl radical, [CH3] + CS(=O)(=O)CC(=O)OC[O]", "enthalpy_of_homolysis_kcal_per_mol": 84.2}
{"bond": "C-O", "radicals_formed": "methoxy radical, C[O] + [CH2]OC(=O)CS(C)(=O)=O", "enthalpy_of_homolysis_kcal_per_mol": 90.6}
{"bond": "C-O", "radicals_formed": "[CH2]OC + CS(=O)(=O)CC([O])=O", "enthalpy_of_homolysis_kcal_per_mol": 93.7}
{"bond": "C-O", "radicals_formed": "COC[O] + CS(=O)(=O)C[C]=O", "enthalpy_of_homolysis_kcal_per_mol": 99.5}
{"bond": "C-C", "radicals_formed": "COCO[C]=O + [CH2]S(C)(=O)=O", "enthalpy_of_homolysis_kcal_per_mol": 93.7}
{"bond": "C-S", "radicals_formed": "[CH2]C(=O)OCOC + C[S](=O)=O", "enthalpy_of_homolysis_kcal_per_mol": 67.2}
{"bond": "C-S", "radicals_formed": "COCOC(=O)C[S](=O)=O + methyl radical, [CH3]", "enthalpy_of_homolysis_kcal_per_mol": 74.6}
{"bond": "C-H", "radicals_formed": "[CH2]OCOC(=O)CS(C)(=O)=O + hydrogen atom, [H]", "enthalpy_of_homolysis_kcal_per_mol": 98.9}
{"bond": "C-H", "radicals_formed": "CO[CH]OC(=O)CS(C)(=O)=O + hydrogen atom, [H]", "enthalpy_of_homolysis_kcal_per_mol": 99.4}
{"bond": "C-H", "radicals_formed": "COCOC(=O)[CH]S(C)(=O)=O + hydrogen atom, [H]", "enthalpy_of_homolysis_kcal_per_mol": 101.0}
{"bond": "C-H", "radicals_formed": "[CH2]S(=O)(=O)CC(=O)OCOC + hydrogen atom, [H]", "enthalpy_of_homolysis_kcal_per_mol": 104.7}

COCOC(=O)CSC:

{"bond": "C-O", "radicals_formed": "methyl radical, [CH3] + CSCC(=O)OC[O]", "enthalpy_of_homolysis_kcal_per_mol": 83.6}
{"bond": "C-O", "radicals_formed": "methoxy radical, C[O] + [CH2]OC(=O)CSC", "enthalpy_of_homolysis_kcal_per_mol": 89.6}
{"bond": "C-O", "radicals_formed": "[CH2]OC + CSCC([O])=O", "enthalpy_of_homolysis_kcal_per_mol": 87.6}
{"bond": "C-O", "radicals_formed": "COC[O] + CSC[C]=O", "enthalpy_of_homolysis_kcal_per_mol": 96.8}
{"bond": "C-C", "radicals_formed": "COCO[C]=O + [CH2]SC", "enthalpy_of_homolysis_kcal_per_mol": 84.3}
{"bond": "C-S", "radicals_formed": "[CH2]C(=O)OCOC + C[S]", "enthalpy_of_homolysis_kcal_per_mol": 69.4}
{"bond": "C-S", "radicals_formed": "COCOC(=O)C[S] + methyl radical, [CH3]", "enthalpy_of_homolysis_kcal_per_mol": 75.5}
{"bond": "C-H", "radicals_formed": "[CH2]OCOC(=O)CSC + hydrogen atom, [H]", "enthalpy_of_homolysis_kcal_per_mol": 98.5}
{"bond": "C-H", "radicals_formed": "CO[CH]OC(=O)CSC + hydrogen atom, [H]", "enthalpy_of_homolysis_kcal_per_mol": 98.7}
{"bond": "C-H", "radicals_formed": "COCOC(=O)[CH]SC + hydrogen atom, [H]", "enthalpy_of_homolysis_kcal_per_mol": 86.3}
{"bond": "C-H", "radicals_formed": "[CH2]SCC(=O)OCOC + hydrogen atom, [H]", "enthalpy_of_homolysis_kcal_per_mol": 94.9}

COCOC(=O)Cc1ccccc1:

{"bond": "C-O", "radicals_formed": "methyl radical, [CH3] + [O]COC(=O)Cc1ccccc1", "enthalpy_of_homolysis_kcal_per_mol": 83.6}
{"bond": "C-O", "radicals_formed": "methoxy radical, C[O] + [CH2]OC(=O)Cc1ccccc1", "enthalpy_of_homolysis_kcal_per_mol": 89.8}
{"bond": "C-O", "radicals_formed": "[CH2]OC + [O]C(=O)Cc1ccccc1", "enthalpy_of_homolysis_kcal_per_mol": 90.3}
{"bond": "C-O", "radicals_formed": "COC[O] + O=[C]Cc1ccccc1", "enthalpy_of_homolysis_kcal_per_mol": 97.3}
{"bond": "C-C", "radicals_formed": "COCO[C]=O + benzyl radical, [CH2]c1ccccc1", "enthalpy_of_homolysis_kcal_per_mol": 80.2}
{"bond": "C-C", "radicals_formed": "[CH2]C(=O)OCOC + phenyl radical, [c]1ccccc1", "enthalpy_of_homolysis_kcal_per_mol": 99.5}
{"bond": "C-H", "radicals_formed": "[CH2]OCOC(=O)Cc1ccccc1 + hydrogen atom, [H]", "enthalpy_of_homolysis_kcal_per_mol": 98.2}
{"bond": "C-H", "radicals_formed": "CO[CH]OC(=O)Cc1ccccc1 + hydrogen atom, [H]", "enthalpy_of_homolysis_kcal_per_mol": 98.8}
{"bond": "C-H", "radicals_formed": "COCOC(=O)[CH]c1ccccc1 + hydrogen atom, [H]", "enthalpy_of_homolysis_kcal_per_mol": 85.5}
{"bond": "C-H", "radicals_formed": "COCOC(=O)Cc1[c]cccc1 + hydrogen atom, [H]", "enthalpy_of_homolysis_kcal_per_mol": 113.3}
{"bond": "C-H", "radicals_formed": "COCOC(=O)Cc1c[c]ccc1 + hydrogen atom, [H]", "enthalpy_of_homolysis_kcal_per_mol": 112.8}
{"bond": "C-H", "radicals_formed": "COCOC(=O)Cc1cc[c]cc1 + hydrogen atom, [H]", "enthalpy_of_homolysis_kcal_per_mol": 112.9}

COOCC(=O)OCC(C)C:

{"bond": "C-O", "radicals_formed": "methyl radical, [CH3] + CC(C)COC(=O)CO[O]", "enthalpy_of_homolysis_kcal_per_mol": 69.8}
{"bond": "O-O", "radicals_formed": "methoxy radical, C[O] + CC(C)COC(=O)C[O]", "enthalpy_of_homolysis_kcal_per_mol": 40.3}
{"bond": "C-O", "radicals_formed": "CO[O] + [CH2]C(=O)OCC(C)C", "enthalpy_of_homolysis_kcal_per_mol": 63.1}
{"bond": "C-O", "radicals_formed": "COOC[C]=O + CC(C)C[O]", "enthalpy_of_homolysis_kcal_per_mol": 99.7}
{"bond": "C-C", "radicals_formed": "[CH2]OC(=O)COOC + isopropyl radical, C[CH]C", "enthalpy_of_homolysis_kcal_per_mol": 88.8}
{"bond": "C-C", "radicals_formed": "C[CH]COC(=O)COOC + methyl radical, [CH3]", "enthalpy_of_homolysis_kcal_per_mol": 89.2}
{"bond": "C-H", "radicals_formed": "COOCC(=O)O[CH]C(C)C + hydrogen atom, [H]", "enthalpy_of_homolysis_kcal_per_mol": 98.7}
{"bond": "C-H", "radicals_formed": "COOCC(=O)OC[C](C)C + hydrogen atom, [H]", "enthalpy_of_homolysis_kcal_per_mol": 97.1}
{"bond": "C-H", "radicals_formed": "[CH2]C(C)COC(=O)COOC + hydrogen atom, [H]", "enthalpy_of_homolysis_kcal_per_mol": 101.9}

COOCC(=O)OCC(N)=O:

{"bond": "C-O", "radicals_formed": "methyl radical, [CH3] + NC(=O)COC(=O)CO[O]", "enthalpy_of_homolysis_kcal_per_mol": 70.0}
{"bond": "O-O", "radicals_formed": "methoxy radical, C[O] + NC(=O)COC(=O)C[O]", "enthalpy_of_homolysis_kcal_per_mol": 40.4}
{"bond": "C-O", "radicals_formed": "CO[O] + [CH2]C(=O)OCC(N)=O", "enthalpy_of_homolysis_kcal_per_mol": 63.6}
{"bond": "C-O", "radicals_formed": "COOC[C]=O + NC(=O)C[O]", "enthalpy_of_homolysis_kcal_per_mol": 98.1}
{"bond": "C-C", "radicals_formed": "[CH2]OC(=O)COOC + N[C]=O", "enthalpy_of_homolysis_kcal_per_mol": 86.5}
{"bond": "C-N", "radicals_formed": "COOCC(=O)OC[C]=O + amino radical, [NH2]", "enthalpy_of_homolysis_kcal_per_mol": 100.7}
{"bond": "C-H", "radicals_formed": "COOCC(=O)O[CH]C(N)=O + hydrogen atom, [H]", "enthalpy_of_homolysis_kcal_per_mol": 94.6}
{"bond": "N-H", "radicals_formed": "COOCC(=O)OCC([NH])=O + hydrogen atom, [H]", "enthalpy_of_homolysis_kcal_per_mol": 114.0}